Geometry of N#C[C@H]1OCC[C@H]1S(=O)(=O)N[C@H]1NCC[C@@H]2CNCC[C@H]21, C13H22N4O3S (computed, isolated molecules, Å, at the energy minimum):

Rotational constants (GHz): 0.507, 0.208, 0.170

43
C13H22N4O3S
C -0.367 -0.357 -1.325
H -0.555 2.340 -0.612
C 4.471 0.007 -0.007
C -2.469 2.428 0.375
O 2.251 -1.435 -1.726
C -1.204 1.684 -0.026
H -4.288 0.699 -0.576
H -0.020 -1.967 -2.482
H 0.248 0.265 -1.975
H 0.077 -0.982 0.710
C -2.930 -1.654 -0.900
O 4.007 1.156 1.950
H -4.128 2.033 1.493
H 5.029 0.777 -0.537
H -2.224 3.287 0.999
N -0.822 -1.480 -2.105
H -3.490 -1.325 -1.779
H -4.445 -0.213 0.935
C -2.550 -0.440 -0.063
C 2.971 0.348 -0.032
C -3.758 0.392 0.342
H -2.073 -0.777 0.866
H -0.669 1.398 0.882
H 4.479 -0.867 1.974
H -1.176 -2.830 -0.490
N -3.326 1.531 1.139
C -1.569 0.446 -0.835
C -1.685 -2.394 -1.361
H 5.824 0.275 1.707
H -1.951 -3.216 -2.024
O 2.364 -2.074 0.680
S 2.027 -1.138 -0.344
N 1.017 -0.070 2.985
C 2.741 1.052 1.339
H 2.710 1.019 -0.848
H -3.571 -2.324 -0.326
H -2.967 2.803 -0.533
H 4.682 -0.958 -0.463
N 0.489 -0.706 -0.169
H -2.082 0.769 -1.748
C 4.786 0.055 1.476
H 2.363 2.061 1.184
C 1.786 0.384 2.251